Torsional energies (computed, isolated molecules, the rest relaxed at each angle, atoms numbered as in the SMILES, hydrogens last, ±0.4 kJ/mol)

**CP(C)[C@@](C)(N)C#N**

C1-P2-C4-C5 angle (degrees),torsional energy (kJ/mol)
0,34.2
15,26.6
30,21.0
45,19.9
60,21.2
75,23.9
90,27.6
105,28.3
120,22.6
135,12.8
150,3.9
165,0.0
180,2.4
195,10.3
210,20.7
225,27.5
240,25.5
255,17.9
270,11.8
285,11.4
300,16.1
315,23.6
330,32.4
345,37.3

**FC[C@@H]1C=COC1**

F1-C2-C3-C4 angle (degrees),torsional energy (kJ/mol)
0,24.9
15,21.4
30,14.8
45,9.1
60,7.3
75,9.0
90,15.2
105,23.4
120,24.8
135,19.1
150,10.8
165,4.6
180,0.0
195,2.7
210,11.4
225,17.0
240,19.0
255,15.9
270,10.2
285,6.2
300,6.0
315,10.2
330,17.1
345,23.2

**CO[SiH2][S@@](C)=O**

C1-O2-Si3-S4 angle (degrees),torsional energy (kJ/mol)
0,11.5
15,11.8
30,11.1
45,10.4
60,11.0
75,12.7
90,14.7
105,14.9
120,16.3
135,16.4
150,16.3
165,15.6
180,14.6
195,13.6
210,12.6
225,11.3
240,9.9
255,6.2
270,2.2
285,0.0
300,0.7
315,3.7
330,7.8
345,9.8

**C=CCc1cc(=O)c2ccccc2o1**

C2-C3-C4-C5 angle (degrees),torsional energy (kJ/mol)
0,0.5
15,0.0
30,1.2
45,3.5
60,5.3
75,4.9
90,2.3
105,0.8
120,0.8
135,2.5
150,5.7
165,9.2
180,10.9
195,9.2
210,5.7
225,2.5
240,0.8
255,0.8
270,2.3
285,4.9
300,5.3
315,3.5
330,1.2
345,0.0

**C[C@@H](C#N)Cc1ccccc1**

C2-C5-C6-C7 angle (degrees),torsional energy (kJ/mol)
0,7.9
15,8.2
30,8.2
45,7.1
60,4.3
75,1.1
90,0.0
105,0.9
120,2.9
135,5.4
150,7.0
165,7.6
180,7.9
195,8.2
210,8.2
225,7.0
240,4.2
255,1.3
270,0.0
285,0.7
300,2.8
315,5.5
330,7.1
345,7.6

**C[C@@H](N=O)C(C)(C)C**

C1-C2-N3-O4 angle (degrees),torsional energy (kJ/mol)
0,2.1
15,2.8
30,5.0
45,7.9
60,11.3
75,13.6
90,13.7
105,13.5
120,14.0
135,15.2
150,17.0
165,18.7
180,17.5
195,11.6
210,6.0
225,2.7
240,0.7
255,0.0
270,0.6
285,2.2
300,4.2
315,5.4
330,4.9
345,3.1